Computed positions (Å), relaxed molecules. Atoms in the order of the SMILES, hydrogens last

CC#C[C@@H]1O[C@H]1C(F)F:

15
CC#C[C@@H]1O[C@H]1C(F)F
C 0.160 -3.332 1.037
C -0.068 -1.916 0.777
C -0.260 -0.746 0.556
C -0.488 0.656 0.319
O -1.436 0.998 -0.713
C -0.067 1.278 -0.940
C 0.285 2.736 -1.006
F 1.637 2.854 -1.058
F -0.144 3.392 0.096
H 1.223 -3.562 1.003
H -0.221 -3.608 2.018
H -0.346 -3.940 0.289
H -0.559 1.290 1.192
H 0.421 0.668 -1.690
H -0.138 3.232 -1.879

CS[C@@H](O)CCl:

C3 [C@@H]: H10, O4, C5 clockwise seen from S2

13
CS[C@@H](O)CCl
C -0.349 0.278 2.180
S 0.720 0.746 0.808
C -0.024 -0.330 -0.448
O -1.351 0.005 -0.749
C 0.854 -0.366 -1.685
Cl 0.907 1.227 -2.488
H -0.073 0.902 3.026
H -1.389 0.458 1.921
H -0.203 -0.767 2.446
H -0.059 -1.342 -0.041
H -1.339 0.891 -1.129
H 1.874 -0.641 -1.435
H 0.435 -1.062 -2.405

CC(=O)C[C@@H](O)Cc1ccccc1:

C5 [C@@H]: H19, O6, C7 clockwise seen from C4

27
CC(=O)C[C@@H](O)Cc1ccccc1
C 2.423 -0.257 2.878
C 2.112 0.722 1.779
O 2.399 1.899 1.877
C 1.430 0.166 0.551
C 0.980 1.242 -0.424
O 2.083 1.989 -0.902
C 0.292 0.651 -1.649
C -0.971 -0.089 -1.309
C -2.122 0.611 -0.941
C -3.286 -0.063 -0.592
C -3.319 -1.454 -0.608
C -2.182 -2.162 -0.975
C -1.018 -1.483 -1.321
H 2.998 -1.093 2.480
H 1.494 -0.667 3.275
H 2.978 0.234 3.671
H 0.585 -0.448 0.871
H 2.136 -0.509 0.055
H 0.276 1.904 0.093
H 2.472 2.406 -0.125
H 0.997 -0.010 -2.155
H 0.078 1.477 -2.328
H -2.106 1.694 -0.934
H -4.169 0.496 -0.314
H -4.226 -1.979 -0.344
H -2.199 -3.243 -0.996
H -0.135 -2.039 -1.612